Electron affinities of radicals (computed, gas phase, 298.15 K, machine-learned potential, ±2 kJ/mol)

| radical | anion | electron affinity (kJ/mol) |
| --- | --- | --- |
| [CH2]C(=O)c1ccc2cc(CO)oc2c1 | [CH2-]C(=O)c1ccc2cc(CO)oc2c1 | 212 |
| [O]CCCc1cccc(-c2ccco2)c1 | [O-]CCCc1cccc(-c2ccco2)c1 | 217 |
| CC(=O)c1ccc2cc(C[O])oc2c1 | CC(=O)c1ccc2cc(C[O-])oc2c1 | 251 |